**Computed bond lengths and angles of C=C(CO/C=C\P(C)C)[Si](C)(C)C (gas phase, atoms numbered as in the SMILES, hydrogens last)**

bond: length (Å)
- C1=C2: 1.339
- C2-C3: 1.505
- C3-O4: 1.430
- O4-C5: 1.359
- C5=C6: 1.336
- C6-P7: 1.812
- P7-C8: 1.839
- P7-C9: 1.837
- C2-Si10: 1.884
- Si10-C11: 1.867
- Si10-C12: 1.863
- Si10-C13: 1.869
- C1-H14: 1.082
- C1-H15: 1.086
- C3-H16: 1.095
- C3-H17: 1.089
- C5-H18: 1.085
- C6-H19: 1.083
- C8-H20: 1.090
- C8-H21: 1.090
- C8-H22: 1.088
- C9-H23: 1.089
- C9-H24: 1.089
- C9-H25: 1.091
- C11-H26: 1.091
- C11-H27: 1.091
- C11-H28: 1.091
- C12-H29: 1.091
- C12-H30: 1.092
- C12-H31: 1.090
- C13-H32: 1.090
- C13-H33: 1.091
- C13-H34: 1.091

angle: value (degrees)
- C1-C2-C3: 118.9
- C1-C2-Si10: 122.4
- C3-C2-Si10: 118.7
- C2-C3-O4: 112.3
- C3-O4-C5: 114.5
- O4-C5-C6: 121.1
- C5-C6-P7: 123.4
- C6-P7-C8: 100.9
- C6-P7-C9: 98.6
- C8-P7-C9: 99.4
- C2-Si10-C11: 107.8
- C2-Si10-C12: 110.8
- C2-Si10-C13: 108.3
- C11-Si10-C12: 110.0